# Electron affinities of radicals, calculated (gas phase, 298.15 K, from a machine-learned potential, ±2 kJ/mol)

radical: anion; electron affinity (kJ/mol)
N#C[CH]NC(=O)CC#N: N#C[CH-]NC(=O)CC#N; 208
N#C[CH]C(=O)NCC#N: N#C[CH-]C(=O)NCC#N; 300
N#CC[N]C(=O)CC#N: N#CC[N-]C(=O)CC#N; 390